**Geometry of CC[Si@](C)(C/C=N/O)[C@](O)(CSc1scnc1Cl)C(=O)O, C11H17ClN2O4S2Si, computed (gas phase, Å, at the energy minimum)**

Rotational constants (GHz): 0.315, 0.162, 0.134

38
CC[Si@](C)(C/C=N/O)[C@](O)(CSc1scnc1Cl)C(=O)O
C -1.3624 2.4902 -2.5059
C -1.0156 1.0030 -2.6283
Si -1.0808 0.0072 -1.0496
C -0.9921 -1.8173 -1.4095
C -2.6695 0.4210 -0.1093
C -3.0566 -0.6121 0.8867
N -2.9026 -0.3960 2.1335
O -3.2838 -1.5287 2.8779
C 0.4802 0.4075 0.0105
O 1.5507 -0.0958 -0.7778
C 0.4391 -0.2847 1.3716
S 1.8499 0.0949 2.4610
C 3.0823 -0.9734 1.8532
S 3.1186 -2.6562 2.2288
C 4.5662 -2.8170 1.3287
N 5.0248 -1.7182 0.7956
C 4.1876 -0.6869 1.0929
Cl 4.5493 0.8701 0.4885
C 0.6665 1.8890 0.1799
O 1.5218 2.5240 -0.3840
O -0.2306 2.4399 1.0156
H -0.6270 3.0234 -1.9053
H -2.3400 2.6375 -2.0459
H -1.3853 2.9674 -3.4847
H -0.0200 0.8791 -3.0615
H -1.7081 0.5201 -3.3256
H -1.8127 -2.1193 -2.0628
H -1.0508 -2.4183 -0.5013
H -0.0522 -2.0494 -1.9094
H -2.5563 1.3869 0.3842
H -3.4631 0.5167 -0.8565
H -3.4450 -1.5725 0.5526
H -3.1641 -1.2312 3.7821
H 2.1817 0.6296 -0.8897
H -0.4405 0.0262 1.9346
H 0.3949 -1.3640 1.2338
H 5.0563 -3.7716 1.2194
H -0.0109 3.3786 1.0757